One bond to hydrogen stretched or pressed: calculated positions (Å) and forces (meV/Å, ±9); atoms in the order of the SMILES, hydrogens last

molecule	bond	relaxed length (Å)	length (Å)	force on H, away from its neighbour (meV/Å)	energy above the relaxed shape (meV)
Nc1ccc(/C=C/CCO)cc1	C11–H24	1.082	0.951	6673	381

Nc1ccc(/C=C/CCO)cc1

25
positions, forces
N -3.755 -2.890 -0.202 2 2 4
C -2.648 -2.074 0.039 -30 -45 -18
C -2.726 -1.010 0.936 8 11 14
C -1.634 -0.175 1.126 32 40 14
C -0.437 -0.359 0.431 -153 2 67
C 0.676 0.566 0.663 -18 -1 4
C 1.831 0.627 -0.013 1 1 -3
C 2.899 1.640 0.253 13 -17 -2
C 2.952 2.683 -0.859 25 -20 -20
O 1.753 3.430 -0.940 -5 -1 7
C -0.372 -1.432 -0.465 -5391 1142 3259
C -1.454 -2.272 -0.661 -94 38 73
H -3.526 -3.810 -0.539 -7 13 5
H -4.413 -2.931 0.558 3 -3 -8
H -3.643 -0.835 1.484 15 -9 -8
H -1.712 0.644 1.831 -11 -2 0
H 0.527 1.272 1.476 6 -5 -14
H 2.006 -0.050 -0.844 -3 -15 -5
H 2.708 2.147 1.200 1 -5 9
H 3.875 1.152 0.321 -15 19 -4
H 3.168 2.193 -1.815 -7 4 13
H 3.745 3.401 -0.665 -6 7 3
H 1.025 2.800 -0.937 -2 4 -4
H 0.429 -1.600 -0.950 5628 -1163 -3392
H -1.379 -3.094 -1.363 11 5 4